## Enthalpies of isomers, calculated (gas phase, 298.15 K)

### C10H19N (±0.2 kcal/mol)

| isomer | relative enthalpy (kcal/mol) |
| --- | --- |
| C[C@@]12CCCC[C@H]1CCNC2 | 5.2 |
| C[C@@]12CCCC[C@@H]1CCNC2 | 0.0 |

### C12H11ClO3 (±0.7 kcal/mol)

| isomer | relative enthalpy (kcal/mol) |
| --- | --- |
| COC(=O)c1cccc(CCO)c1C#CCl | 42.7 |
| CC(=O)CC(=O)CC(=O)c1ccc(Cl)cc1 | 0.0 |
| CC(=O)C(=O)CCC(=O)c1ccc(Cl)cc1 | 1.0 |

### C6H10O (±0.3 kcal/mol)

| isomer | relative enthalpy (kcal/mol) |
| --- | --- |
| O[C@@H]1CC=CCC1 | 0.0 |
| COC[C@@H]1C=C1C | 59.4 |
| O[C@@H]1C=CCCC1 | 0.8 |
| CO[C@@H]1C=C(C)C1 | 34.5 |

### C14H14N2O2 (±0.8 kcal/mol)

| isomer | relative enthalpy (kcal/mol) |
| --- | --- |
| COC(=O)c1ccc2c3c(cnc2c1)C[C@@H]3CN | 36.9 |
| COc1ccc([C@@](N)(C#N)Cc2ccco2)cc1 | 51.2 |
| O=Cc1ccc(NCc2cccc(CO)c2)nc1 | 27.6 |
| O=C(O)c1ccnnc1CCCc1ccccc1 | 30.2 |
| Cc1ccc(N(C(=O)O)c2ccc(N)cc2)cc1 | 0.0 |
| COc1ccc(-c2cccnc2NC(C)=O)cc1 | 16.8 |

### C8H11N (±0.4 kcal/mol)

| isomer | relative enthalpy (kcal/mol) |
| --- | --- |
| CCCc1ccncc1 | 0.2 |
| NCCc1ccccc1 | 0.0 |
| C#CCCCCCC#N | 42.7 |

### C10H22Si (±0.5 kcal/mol)

| isomer | relative enthalpy (kcal/mol) |
| --- | --- |
| C[C@@H]1CCC[C@H]([Si](C)(C)C)C1 | 0.0 |
| CC(C)(C)/C=C/C[Si](C)(C)C | 13.6 |
| C[Si](C)(C)C1CCCCCC1 | 9.1 |

### C9H10BrN (±0.2 kcal/mol)

| isomer | relative enthalpy (kcal/mol) |
| --- | --- |
| Nc1ccc(/C=C\CBr)cc1 | 1.3 |
| Nc1ccc(/C=C/CBr)cc1 | 0.0 |

### C8H11BrO3 (±0.5 kcal/mol)

| isomer | relative enthalpy (kcal/mol) |
| --- | --- |
| C=C[C@@H](Br)OC/C=C/C(=O)OC | 6.8 |
| C=C[C@@H](CC(=O)O)OC/C=C\Br | 0.0 |